Distorted molecules, computed positions (Å), displacements from the relaxed shape (Å), forces (eV/Å, ±0.009) and work on the way back, half of force times distance (eV). Atoms in the order of the SMILES, hydrogens last

CO[C@H](Nc1ccc(C(F)(F)F)cc1)C(=O)O:

C1: at (-3.13, -1.27, 0.03); moved by (0.00, 0.00, 0.00); force (0.08, -0.05, -0.03); work (0.00)
O2: at (-1.84, -1.47, 0.59); moved by (0.00, 0.00, 0.00); force (-0.09, -0.01, -0.08); work (0.00)
C3: at (-1.43, -0.44, 1.47); moved by (0.00, 0.00, 0.00); force (1.37, -0.14, -0.37); work (0.00)
N4: at (-0.02, -0.31, 1.49); moved by (0.00, 0.00, 0.00); force (0.13, 0.10, -0.32); work (0.00)
C5: at (0.69, 0.08, 0.37); moved by (0.00, 0.00, 0.00); force (0.06, -0.05, 0.10); work (0.00)
C6: at (2.09, 0.01, 0.41); moved by (0.00, 0.00, 0.00); force (0.03, 0.03, -0.05); work (0.00)
C7: at (2.85, 0.44, -0.66); moved by (0.00, 0.00, 0.00); force (-0.03, 0.00, 0.02); work (0.00)
C8: at (2.23, 0.94, -1.80); moved by (0.00, 0.00, 0.00); force (0.04, 0.01, -0.02); work (0.00)
C9: at (3.07, 1.42, -2.94); moved by (0.00, 0.00, 0.00); force (-0.03, -0.01, 0.03); work (0.00)
F10: at (2.36, 1.64, -4.05); moved by (0.00, 0.00, 0.00); force (0.00, 0.00, -0.01); work (0.00)
F11: at (3.69, 2.58, -2.65); moved by (0.00, 0.00, 0.00); force (0.01, 0.02, 0.00); work (0.00)
F12: at (4.04, 0.54, -3.25); moved by (0.00, 0.00, 0.00); force (0.01, -0.01, -0.01); work (0.00)
C13: at (0.85, 1.01, -1.86); moved by (0.00, 0.00, 0.00); force (-0.04, 0.00, -0.01); work (0.00)
C14: at (0.08, 0.58, -0.78); moved by (0.00, 0.00, 0.00); force (-0.03, 0.01, -0.01); work (0.00)
C15: at (-1.86, -0.83, 2.88); moved by (0.00, 0.00, 0.00); force (2.48, 0.71, -3.15); work (0.00)
O16: at (-1.14, -1.32, 3.71); moved by (0.00, 0.00, 0.00); force (-1.14, -0.04, 0.71); work (0.00)
O17: at (-3.10, -0.50, 2.81); moved by (0.07, 0.10, -0.26); force (-3.31, -2.34, 7.78); work (1.24)
H18: at (-3.27, -2.06, -0.71); moved by (0.00, 0.00, 0.00); force (0.00, 0.00, -0.01); work (0.00)
H19: at (-3.92, -1.33, 0.78); moved by (0.00, 0.00, 0.00); force (0.00, -0.02, -0.07); work (0.00)
H20: at (-3.19, -0.30, -0.47); moved by (0.00, 0.00, 0.00); force (-0.01, 0.00, 0.01); work (0.00)
H21: at (-1.91, 0.50, 1.18); moved by (0.00, 0.00, 0.00); force (0.07, -0.01, -0.01); work (0.00)
H22: at (0.44, -0.89, 2.16); moved by (0.00, 0.00, 0.00); force (0.01, -0.01, 0.00); work (0.00)
H23: at (2.58, -0.37, 1.30); moved by (0.00, 0.00, 0.00); force (0.00, -0.01, 0.01); work (0.00)
H24: at (3.93, 0.37, -0.62); moved by (0.00, 0.00, 0.00); force (0.02, 0.00, 0.00); work (0.00)
H25: at (0.36, 1.39, -2.74); moved by (0.00, 0.00, 0.00); force (0.01, -0.01, 0.01); work (0.00)
H26: at (-1.00, 0.61, -0.86); moved by (0.00, 0.00, 0.00); force (0.02, 0.00, 0.00); work (0.00)
H27: at (-3.38, -0.93, 3.96); moved by (0.00, 0.00, 0.00); force (0.34, 1.85, -4.52); work (0.00)

Sum of the work: 1.24 eV. Energy above the relaxed shape: 1.59 eV

CC(=O)[C@H]1N[C@@H]1Br:

C1: at (1.35, 1.61, -0.26); moved by (0.19, -0.02, -0.05); force (-4.82, 1.20, -0.25); work (0.46)
C2: at (0.13, 0.88, 0.26); moved by (0.10, 0.08, -0.07); force (-7.52, -2.82, 4.93); work (0.66)
O3: at (-1.07, 1.22, 0.93); moved by (-0.12, -0.06, 0.08); force (6.75, -0.44, -3.74); work (0.54)
C4: at (0.10, -0.76, 0.19); moved by (-0.05, -0.08, 0.01); force (2.95, 3.19, -1.84); work (0.21)
N5: at (-0.67, -1.65, 0.97); moved by (0.08, -0.14, -0.02); force (-4.60, 5.00, 1.93); work (0.55)
C6: at (-1.08, -1.34, -0.45); moved by (-0.04, 0.02, -0.05); force (0.46, -1.20, 0.04); work (0.02)
Br7: at (-0.86, -2.92, -1.43); moved by (-0.03, -0.03, 0.08); force (0.16, -0.75, -1.03); work (0.03)
H8: at (0.95, 2.76, -0.14); moved by (0.03, 0.08, 0.00); force (1.77, -2.61, -1.33); work (0.08)
H9: at (1.47, 0.94, -1.17); moved by (0.10, -0.41, 0.08); force (0.58, 2.00, 0.44); work (0.36)
H10: at (2.02, 1.36, 0.49); moved by (-0.05, -0.06, 0.13); force (1.81, -0.16, 1.05); work (-0.03)
H11: at (1.09, -1.10, -0.10); moved by (-0.03, 0.00, -0.08); force (0.12, -0.41, -0.16); work (0.00)
H12: at (-1.45, -0.57, 1.48); moved by (-0.09, 0.31, -0.04); force (2.32, -3.18, -1.04); work (0.58)
H13: at (-1.91, -0.78, -0.88); moved by (-0.02, -0.03, -0.17); force (0.01, 0.17, 1.00); work (0.09)

Sum of the work: 3.56 eV. Energy above the relaxed shape: 4.39 eV

Cc1ccc(C[C@H](O)[C@H](O)P(C)C)cc1:

C1: at (-2.80, -4.00, 0.31); moved by (0.05, -0.03, 0.11); force (-2.45, 3.42, -5.31); work (0.40)
C2: at (-1.92, -2.90, -0.28); moved by (-0.14, 0.09, -0.08); force (7.13, -7.68, 4.84); work (1.04)
C3: at (-0.33, -3.27, -0.05); moved by (0.10, 0.04, 0.04); force (-6.93, -0.21, -0.87); work (0.37)
C4: at (0.58, -2.45, -0.45); moved by (0.02, -0.04, 0.00); force (-5.43, 4.17, -1.57); work (0.14)
C5: at (0.14, -1.16, -0.95); moved by (-0.09, -0.02, -0.02); force (6.83, -0.30, 0.68); work (0.31)
C6: at (1.31, -0.12, -1.22); moved by (0.01, 0.02, 0.05); force (-0.84, -2.90, -2.67); work (0.10)
C7: at (1.91, 0.44, 0.05); moved by (-0.05, -0.10, 0.11); force (3.91, 4.53, -6.41); work (0.68)
O8: at (2.59, -0.45, 0.73); moved by (-0.05, -0.04, -0.02); force (1.15, -1.92, 1.96); work (0.01)
C9: at (1.13, 1.36, 0.83); moved by (0.10, 0.00, 0.00); force (-3.84, 0.68, 1.57); work (0.19)
O10: at (0.33, 0.49, 1.67); moved by (0.12, -0.02, 0.04); force (-3.77, -1.70, -2.30); work (0.26)
P11: at (-0.09, 2.62, -0.02); moved by (-0.08, 0.01, 0.05); force (2.39, -2.19, -1.36); work (0.14)
C12: at (-0.38, 3.57, 1.37); moved by (0.11, -0.05, -0.02); force (-10.28, -1.33, -0.33); work (0.53)
C13: at (1.28, 3.67, -0.65); moved by (-0.06, 0.00, 0.09); force (1.53, -0.57, -1.92); work (0.13)
C14: at (-1.11, -0.88, -0.93); moved by (0.01, -0.06, 0.13); force (-4.43, 5.93, -3.21); work (0.41)
C15: at (-2.14, -1.71, -0.64); moved by (-0.03, 0.02, 0.06); force (3.39, 0.14, 0.17); work (0.04)
H16: at (-2.39, -4.92, 0.43); moved by (0.04, 0.03, 0.02); force (1.48, -2.32, 0.06); work (0.00)
H17: at (-3.27, -3.70, 1.18); moved by (0.10, -0.08, 0.08); force (-1.03, 0.59, 1.44); work (0.02)
H18: at (-3.55, -4.01, -0.62); moved by (0.04, 0.07, -0.03); force (0.59, -0.84, 2.35); work (0.05)
H19: at (-0.18, -4.27, 0.20); moved by (-0.04, 0.02, -0.08); force (0.52, -1.63, 0.85); work (0.06)
H20: at (1.49, -2.66, -0.34); moved by (-0.12, 0.02, 0.02); force (7.61, -1.46, 0.50); work (0.47)
H21: at (2.17, -0.76, -1.90); moved by (0.07, -0.12, -0.08); force (-2.09, 1.86, 2.14); work (0.27)
H22: at (0.95, 0.66, -1.92); moved by (0.06, 0.03, 0.00); force (0.20, -0.32, 0.63); work (0.00)
H23: at (2.71, 1.23, -0.57); moved by (-0.02, 0.02, -0.13); force (-1.31, -1.80, 1.88); work (0.13)
H24: at (1.95, -0.72, 1.39); moved by (-0.04, 0.00, 0.00); force (0.11, -0.47, 0.65); work (0.00)
H25: at (1.60, 1.94, 1.62); moved by (-0.06, 0.05, 0.07); force (1.09, 0.16, -0.39); work (0.04)
H26: at (-0.42, 0.07, 0.97); moved by (-0.02, 0.03, -0.08); force (2.86, 1.42, 2.85); work (0.12)
H27: at (-1.25, 3.03, 2.06); moved by (-0.15, 0.02, 0.01); force (2.50, 0.77, -1.32); work (0.19)
H28: at (-1.15, 4.36, 1.03); moved by (-0.07, -0.11, -0.03); force (1.61, -0.30, 0.33); work (0.04)
H29: at (0.32, 3.90, 1.93); moved by (-0.06, -0.07, -0.01); force (4.94, 2.42, 3.71); work (0.25)
H30: at (1.78, 3.14, -1.55); moved by (-0.01, -0.05, 0.06); force (-0.83, 0.88, 1.33); work (-0.02)
H31: at (2.11, 3.85, 0.08); moved by (0.01, -0.02, 0.07); force (-0.91, -0.05, -0.39); work (0.02)
H32: at (0.86, 4.61, -1.03); moved by (-0.05, 0.00, 0.04); force (0.23, 0.01, 0.15); work (0.00)
H33: at (-1.54, 0.11, -1.42); moved by (-0.14, -0.04, 0.02); force (1.52, -1.62, 1.22); work (0.06)
H34: at (-3.05, -1.53, -0.79); moved by (0.10, -0.07, 0.02); force (-7.44, 2.67, -1.26); work (0.48)

Sum of the work: 6.93 eV. Energy above the relaxed shape: 7.02 eV